Distorted molecules, computed positions (Å), relaxed positions (Å), forces (eV/Å, ±0.009) and work on the way back, half of force times distance (eV). Atoms in the order of the SMILES, hydrogens last

O=C(/C=C/[SiH3])OCCc1ccccc1

atom x y z x0 y0 z0 Fx Fy Fz work
O1 0.33 -1.55 -1.34 0.34 -1.57 -1.33 -0.09 0.30 -0.53 -0.01
C2 0.28 -0.52 -1.99 0.30 -0.53 -1.94 0.27 -0.17 2.68 0.07
C3 -0.02 -0.40 -3.38 0.02 -0.41 -3.40 0.38 -1.59 -2.40 0.04
C4 -0.18 -1.51 -4.19 -0.22 -1.50 -4.15 -0.24 0.66 2.81 0.06
Si5 -0.58 -1.41 -5.95 -0.58 -1.41 -5.97 -0.76 -0.40 -0.42 0.00
O6 0.52 0.69 -1.40 0.49 0.68 -1.40 -0.63 -0.42 -0.70 0.01
C7 0.72 0.68 0.01 0.75 0.68 0.02 1.93 1.17 0.42 0.03
C8 -0.53 0.56 0.84 -0.55 0.57 0.81 -0.97 2.18 -0.51 0.03
C9 -0.25 0.63 2.33 -0.25 0.60 2.29 0.07 -1.45 -1.48 0.05
C10 0.26 -0.54 2.92 0.25 -0.53 2.92 0.15 0.60 1.19 0.00
C11 0.58 -0.53 4.29 0.57 -0.51 4.28 -0.66 1.52 -0.65 0.02
C12 0.38 0.67 5.03 0.38 0.66 5.01 -0.05 -1.85 -1.87 0.03
C13 -0.14 1.76 4.39 -0.12 1.80 4.39 -0.08 2.26 0.80 0.04
C14 -0.46 1.78 3.05 -0.43 1.76 3.03 0.27 -0.51 -0.07 0.01
H15 0.08 0.58 -3.80 0.03 0.59 -3.81 -0.27 0.56 -0.22 0.01
H16 -0.20 -2.47 -3.63 -0.20 -2.45 -3.62 0.15 0.64 -0.50 0.00
H17 -0.56 -0.04 -6.36 -0.55 0.00 -6.39 0.00 0.91 -0.25 0.02
H18 -1.92 -1.99 -6.23 -1.91 -1.98 -6.24 0.10 0.04 0.12 0.00
H19 0.38 -2.15 -6.70 0.42 -2.18 -6.72 0.62 -0.49 -0.52 0.02
H20 1.25 1.67 0.22 1.24 1.63 0.21 -0.74 -1.29 -0.19 0.03
H21 1.42 -0.13 0.25 1.42 -0.14 0.26 -0.12 0.10 0.01 0.00
H22 -1.21 1.42 0.53 -1.21 1.39 0.54 0.72 -0.99 0.48 0.02
H23 -1.03 -0.34 0.56 -1.04 -0.36 0.54 -0.46 -0.89 0.01 0.01
H24 0.44 -1.45 2.37 0.39 -1.44 2.35 -0.16 0.13 -0.27 0.01
H25 0.95 -1.40 4.76 0.95 -1.39 4.76 0.34 -0.65 0.39 0.00
H26 0.63 0.67 6.03 0.62 0.68 6.07 0.34 0.24 1.65 0.03
H27 -0.24 2.72 4.93 -0.28 2.71 4.95 -0.04 -0.64 -0.04 0.00
H28 -0.82 2.68 2.56 -0.83 2.65 2.55 -0.10 0.05 0.06 0.00

Sum of the work: 0.56 eV. Energy above the relaxed shape: 0.54 eV

C=CC[C@](O)(C#N)Cc1ccccc1

atom x y z x0 y0 z0 Fx Fy Fz work
C1 3.92 -1.34 -0.60 3.79 -1.36 -0.60 -10.90 -1.39 0.08 0.72
C2 2.90 -0.50 -0.11 2.90 -0.50 -0.11 2.97 -1.08 -0.73 0.00
C3 1.42 -0.71 -0.15 1.42 -0.71 -0.15 0.29 -0.26 -0.16 0.00
C4 0.76 0.16 -1.23 0.76 0.16 -1.23 0.03 0.02 -0.07 0.00
O5 1.28 -0.14 -2.51 1.28 -0.14 -2.51 -0.01 0.00 0.03 0.00
C6 1.02 1.59 -0.92 1.02 1.59 -0.92 0.00 -0.02 0.01 0.00
N7 1.23 2.70 -0.67 1.23 2.70 -0.67 0.00 0.02 0.00 0.00
C8 -0.75 -0.09 -1.33 -0.75 -0.09 -1.33 0.00 -0.01 0.00 0.00
C9 -1.52 0.15 -0.06 -1.52 0.15 -0.06 0.01 -0.03 -0.01 0.00
C10 -1.84 -0.92 0.77 -1.84 -0.92 0.77 0.00 0.00 0.00 0.00
C11 -2.53 -0.71 1.96 -2.53 -0.71 1.96 -0.01 0.00 0.03 0.00
C12 -2.91 0.57 2.33 -2.91 0.57 2.33 0.00 -0.01 -0.02 0.00
C13 -2.60 1.64 1.50 -2.60 1.64 1.50 0.01 0.02 0.00 0.00
C14 -1.91 1.43 0.31 -1.91 1.43 0.31 -0.02 0.00 0.04 0.00
H15 4.85 -1.16 -0.58 4.85 -1.16 -0.58 6.45 1.33 0.21 0.00
H16 3.47 -2.31 -1.03 3.47 -2.31 -1.03 1.29 1.30 0.53 0.00
H17 3.25 0.44 0.31 3.25 0.44 0.31 -0.17 0.14 0.08 0.00
H18 1.19 -1.75 -0.40 1.19 -1.75 -0.40 -0.04 -0.04 -0.01 0.00
H19 0.97 -0.47 0.82 0.97 -0.47 0.82 0.06 0.00 0.01 0.00
H20 2.24 -0.19 -2.43 2.24 -0.19 -2.43 0.01 0.00 0.01 0.00
H21 -0.86 -1.12 -1.66 -0.86 -1.12 -1.66 0.00 0.00 0.00 0.00
H22 -1.12 0.55 -2.14 -1.12 0.55 -2.14 0.01 -0.01 0.01 0.00
H23 -1.55 -1.93 0.49 -1.55 -1.93 0.49 0.00 0.01 0.00 0.00
H24 -2.78 -1.56 2.60 -2.78 -1.56 2.60 0.01 0.01 -0.01 0.00
H25 -3.45 0.74 3.25 -3.45 0.74 3.25 0.00 0.00 0.00 0.00
H26 -2.89 2.65 1.78 -2.89 2.65 1.78 0.00 -0.01 0.00 0.00
H27 -1.67 2.27 -0.32 -1.67 2.27 -0.32 0.01 0.01 -0.02 0.00

Sum of the work: 0.72 eV. Energy above the relaxed shape: 0.66 eV

Cc1ccc(C[C@](N)(C#N)C(C)C)cc1

atom x y z x0 y0 z0 Fx Fy Fz work
C1 4.21 2.69 -1.37 4.18 2.75 -1.23 0.42 1.44 6.30 0.48
C2 3.02 1.88 -1.15 3.03 1.79 -1.09 1.69 -5.43 4.16 0.38
C3 1.93 1.78 -1.96 1.90 1.89 -1.89 -1.00 3.70 -2.33 0.14
C4 0.84 1.04 -1.85 0.83 1.02 -1.74 2.78 -4.42 6.04 0.36
C5 0.96 0.03 -0.70 0.86 0.01 -0.78 -13.93 0.93 -10.70 1.12
C6 -0.39 -1.04 -0.61 -0.31 -0.92 -0.60 2.96 5.55 1.58 0.46
C7 -1.26 -0.42 0.68 -1.28 -0.49 0.52 -8.15 -3.02 -16.64 1.52
N8 -1.68 0.85 0.31 -1.67 0.90 0.29 -0.39 2.97 -0.53 0.08
C9 -0.65 -0.53 1.70 -0.59 -0.66 1.83 13.53 -4.80 26.00 2.41
N10 -0.10 -0.84 2.95 -0.08 -0.78 2.86 -4.53 2.83 -10.69 0.52
C11 -2.53 -1.40 0.65 -2.55 -1.38 0.52 -1.79 1.32 -4.67 0.33
C12 -3.59 -0.83 1.56 -3.55 -0.93 1.57 2.15 -4.32 1.98 0.27
C13 -2.25 -2.88 0.64 -2.23 -2.86 0.70 -0.15 -0.09 2.73 0.08
C14 1.92 -0.06 0.01 2.00 -0.10 0.02 11.89 -0.98 8.31 0.54
C15 3.09 0.80 -0.12 3.06 0.77 -0.13 -2.47 2.29 -2.95 0.02
H16 5.14 2.15 -1.04 5.13 2.27 -0.97 -1.03 0.86 -0.88 0.03
H17 4.14 3.08 -2.27 4.25 3.12 -2.25 0.69 1.58 -4.32 0.03
H18 4.09 3.69 -0.63 4.05 3.60 -0.57 0.54 -2.36 -1.67 0.05
H19 1.72 2.58 -2.66 1.86 2.66 -2.65 0.84 0.35 -0.53 0.07
H20 -0.03 1.22 -2.30 -0.04 1.12 -2.38 -3.22 0.39 -2.10 0.08
H21 0.19 -1.88 -0.49 0.05 -1.92 -0.39 0.44 -2.67 0.98 0.07
H22 -0.82 -0.99 -1.57 -0.90 -0.94 -1.52 -1.17 0.10 -0.46 0.04
H23 -2.23 1.27 1.08 -2.21 1.25 1.07 0.78 0.02 -0.74 0.01
H24 -0.84 1.42 0.09 -0.84 1.47 0.21 -0.99 -0.16 0.49 0.03
H25 -2.98 -1.23 -0.41 -2.99 -1.21 -0.47 1.05 0.32 1.35 -0.04
H26 -4.42 -1.51 1.63 -4.43 -1.58 1.54 -0.87 -0.14 -0.35 0.02
H27 -3.84 0.13 1.37 -3.90 0.09 1.41 -0.85 2.78 -0.58 -0.04
H28 -3.10 -0.99 2.53 -3.12 -1.00 2.58 -0.39 0.78 0.70 0.02
H29 -1.68 -3.00 1.56 -1.72 -3.04 1.64 0.15 -0.82 0.12 0.02
H30 -1.69 -3.31 -0.16 -1.62 -3.25 -0.11 0.31 0.36 -0.71 0.00
H31 -3.17 -3.47 0.75 -3.16 -3.43 0.72 0.09 0.30 -0.03 0.01
H32 1.97 -0.83 0.80 2.05 -0.88 0.78 0.01 0.44 -0.42 -0.01
H33 3.94 0.69 0.50 3.94 0.66 0.50 0.64 -0.11 0.56 0.00

Sum of the work: 9.07 eV. Energy above the relaxed shape: 8.94 eV

C=C[C@H]1C[C@@H]1[SiH3]

atom x y z x0 y0 z0 Fx Fy Fz work
C1 -1.38 -1.18 -1.74 -1.40 -1.15 -1.76 -1.90 2.24 -2.23 0.07
C2 -0.67 -1.60 -0.75 -0.66 -1.60 -0.74 1.18 -1.42 1.78 0.01
C3 0.01 -0.78 0.26 0.03 -0.76 0.27 0.71 1.14 -1.08 0.01
C4 1.42 -0.31 -0.02 1.43 -0.29 0.00 -0.30 0.77 1.60 0.02
C5 0.27 0.72 0.03 0.28 0.71 0.03 0.25 -0.78 -0.50 0.01
Si6 0.09 1.90 1.44 0.14 1.89 1.44 1.30 -0.07 -0.42 0.03
H7 -1.58 -0.09 -1.89 -1.58 -0.10 -1.91 0.29 -0.90 0.17 0.00
H8 -1.86 -1.81 -2.47 -1.84 -1.84 -2.46 0.14 -0.25 0.08 0.01
H9 -0.54 -2.67 -0.61 -0.53 -2.67 -0.62 0.02 0.00 -0.02 0.00
H10 -0.19 -1.03 1.27 -0.16 -1.06 1.30 -0.10 -0.41 0.96 0.02
H11 1.87 -0.50 -0.97 1.84 -0.52 -0.97 -0.02 -0.18 -0.39 0.00
H12 2.13 -0.28 0.83 2.13 -0.29 0.82 -0.44 -0.11 -0.64 0.00
H13 -0.03 1.07 -0.96 -0.02 1.07 -0.94 0.04 -0.06 0.30 0.00
H14 0.99 3.07 1.25 1.00 3.08 1.23 -0.25 -0.11 0.00 0.00
H15 -1.26 2.34 1.59 -1.25 2.34 1.63 -0.85 0.29 0.15 0.00
H16 0.57 1.21 2.65 0.59 1.19 2.67 -0.07 -0.14 0.25 0.00

Sum of the work: 0.20 eV. Energy above the relaxed shape: 0.18 eV